A distorted molecule: calculated positions (pm), displacements from the relaxed shape (pm), forces (nN, ±0.014) and work on the way back, half of force times distance (zJ); atoms in the order of the SMILES, hydrogens last

# CCc1ccc(-c2ccccc2)o1

atom	x (pm)	y (pm)	z (pm)	dx (pm)	dy (pm)	dz (pm)	Fx (nN)	Fy (nN)	Fz (nN)	work (zJ)
C1	-280.0	-248.3	241.9	-0.5	-2.8	1.4	1.303	1.562	-2.557	4
C2	-160.0	-150.3	236.0	0.5	0.4	0.5	0.146	-3.570	-1.654	1
C3	-131.2	-109.4	96.0	-1.9	-2.0	-1.0	2.651	1.911	2.737	6
C4	-186.5	-131.8	-21.6	0.1	-1.1	2.3	0.128	0.766	-3.862	5
C5	-108.5	-57.2	-120.6	0.3	1.9	-0.3	1.441	-0.095	2.984	0
C6	-3.5	4.2	-50.5	5.7	1.3	0.7	-6.407	-3.730	0.233	21
C7	100.8	86.8	-89.0	-0.6	-2.1	1.7	4.446	3.648	-0.088	5
C8	194.2	139.8	8.8	2.7	2.1	4.4	-2.349	-1.526	-2.784	11
C9	297.7	218.1	-35.2	0.8	-1.4	-1.0	1.021	0.703	0.822	0
C10	317.2	252.5	-169.5	3.1	-1.3	-1.7	-0.220	0.066	2.279	2
C11	226.5	206.7	-258.9	1.9	1.2	4.1	-1.665	-0.653	-4.095	10
C12	118.7	125.0	-223.0	-0.5	1.2	1.9	0.551	-0.475	0.784	0
O13	-21.1	-24.0	82.8	-0.1	2.0	1.0	-0.423	-0.951	-0.038	1
H14	-264.4	-336.7	180.5	-4.2	-1.5	-1.4	0.325	0.081	-0.269	1
H15	-368.9	-198.5	204.7	0.2	-0.8	3.7	-0.327	0.003	0.180	0
H16	-294.2	-282.2	339.1	5.7	-6.5	-3.9	-0.663	-0.661	2.831	5
H17	-176.8	-66.0	295.0	3.4	-3.5	-1.8	-0.714	2.304	1.531	7
H18	-71.0	-199.0	278.0	1.4	-0.2	-0.3	-0.215	0.086	-0.239	0
H19	-271.6	-193.2	-42.3	1.8	-1.7	-0.1	-0.304	-0.172	0.002	0
H20	-126.1	-55.3	-225.2	-1.0	-0.5	1.3	-0.060	0.090	-0.933	1
H21	176.9	112.9	111.1	-1.4	1.7	2.7	0.363	0.138	0.533	-1
H22	366.5	256.4	38.3	0.7	0.0	-2.1	0.258	0.126	0.191	0
H23	395.9	319.2	-196.0	-0.2	1.7	1.5	0.700	0.273	-0.372	0
H24	236.2	231.3	-367.3	-0.9	-0.5	-0.3	-0.039	-0.213	1.608	0
H25	53.2	85.0	-299.7	2.8	-1.8	-0.1	0.056	0.289	0.180	0

Sum of the work: 80 zJ. Energy above the relaxed shape: 79 zJ